**Reaction thermochemistry (computed, isolated molecules, 298.15 K, ±0.6 kcal/mol)**

reaction	type	heat of reaction (kcal/mol)	ΔG (kcal/mol)	log10 K
C#Cc1nnc(CN)o1 + methane, C ⇌ C#Cc1nnc(C)o1 + methylamine, CN	exchange of groups with methane	3.1	1.3	-0.9
C#Cc1nnc(CN)o1 + methane, C ⇌ acetylene, C#C + Cc1nnc(CN)o1	exchange of groups with methane	0.1	-0.1	0.1
C#Cc1nnc(CN)o1 + chlorine, ClCl ⇌ C#Cc1nnc(C(N)Cl)o1 + hydrogen chloride, Cl	chlorination of a saturated carbon	-30.3	-29.4	21.5
C#Cc1nnc(CN)o1 + hydrogen, [H][H] ⇌ C=Cc1nnc(CN)o1	hydrogenation of the C#C bond to C=C	-47.4	-38.4	28.2